Tautomeric equilibria, calculated (isolated molecules, 298.15 K, ±0.3 to 0.6 kcal/mol)

tautomer A,tautomer B,ΔH (A to B) (kcal/mol),ΔG (A to B) (kcal/mol),B at equilibrium (%)
C=C(C)C(CN=C(C)O)(OC)OC,C=C(C)C(CNC(C)=O)(OC)OC,-13.4,-14.4,>99
C=C(O)NCC(OC)(OC)C(=C)C,C=C(C)C(CNC(C)=O)(OC)OC,-26.4,-26.8,>99
CC(CC(C)C)=C(N)O,CC(C)CC(C)C(N)=O,-23.2,-23.4,>99
CC(C)CC(C)C(=N)O,CC(C)CC(C)C(N)=O,-11.4,-12.0,>99
C=CC=C(O)Nc1cccc(C#N)c1,C=CCC(=O)Nc1cccc(C#N)c1,-19.3,-19.7,>99
C=CCC(O)=Nc1cccc(C#N)c1,C=CCC(=O)Nc1cccc(C#N)c1,-12.5,-12.4,>99
N#CCC(O)=Nc1cccc(Cl)c1,N#CCC(=O)Nc1cccc(Cl)c1,-12.5,-12.9,>99
N#CC=C(O)Nc1cccc(Cl)c1,N#CCC(=O)Nc1cccc(Cl)c1,-15.2,-15.4,>99
CC(=CO)CCl,CC(C=O)CCl,-6.5,-6.0,>99
N=C(O)C1C=CC(=S)S1,NC(=O)c1ccc(S)s1,-19.6,-20.6,>99
NC(=O)C1C=CC(=S)S1,NC(=O)c1ccc(S)s1,-6.9,-7.6,>99
NC(=O)C1=CCC(=S)S1,NC(=O)c1ccc(S)s1,-10.4,-10.2,>99
N=C(O)c1ccc(S)s1,NC(=O)c1ccc(S)s1,-11.3,-11.7,>99
Nc1ccc2[nH]c(Br)nc2c1,Nc1ccc2nc(Br)[nH]c2c1,-0.4,-0.4,66